## Bond dissociation enthalpies of C=CCC(=O)CC(C)C, computed (isolated molecules, 298.15 K, machine-learned potential, ±0.5 kcal/mol)

{"bond": "C-H", "radicals_formed": "[CH]=CCC(=O)CC(C)C + [H]", "bond_dissociation_enthalpy_kcal_per_mol": 111.1}
{"bond": "C-H", "radicals_formed": "C=[C]CC(=O)CC(C)C + [H]", "bond_dissociation_enthalpy_kcal_per_mol": 107.9}
{"bond": "C-H", "radicals_formed": "[CH2]C(C)CC(=O)CC=C + [H]", "bond_dissociation_enthalpy_kcal_per_mol": 102.0}
{"bond": "C-H", "radicals_formed": "C=CCC(=O)C[C](C)C + [H]", "bond_dissociation_enthalpy_kcal_per_mol": 96.7}
{"bond": "C-C", "radicals_formed": "[CH]=C + [CH2]C(=O)CC(C)C", "bond_dissociation_enthalpy_kcal_per_mol": 94.5}
{"bond": "C-H", "radicals_formed": "C=CCC(=O)[CH]C(C)C + [H]", "bond_dissociation_enthalpy_kcal_per_mol": 92.1}
{"bond": "C-C", "radicals_formed": "C=CCC(=O)C[CH]C + [CH3]", "bond_dissociation_enthalpy_kcal_per_mol": 88.7}
{"bond": "C-C", "radicals_formed": "C=CC[C]=O + [CH2]C(C)C", "bond_dissociation_enthalpy_kcal_per_mol": 84.2}
{"bond": "C-C", "radicals_formed": "[CH2]C(=O)CC=C + C[CH]C", "bond_dissociation_enthalpy_kcal_per_mol": 82.6}
{"bond": "C-H", "radicals_formed": "C=C[CH]C(=O)CC(C)C + [H]", "bond_dissociation_enthalpy_kcal_per_mol": 80.7}
{"bond": "C-C", "radicals_formed": "[CH2]C=C + CC(C)C[C]=O", "bond_dissociation_enthalpy_kcal_per_mol": 68.7}